Calculated tautomeric equilibria (gas phase, 298.15 K, ±0.4 to 0.9 kcal/mol):

tautomer A,tautomer B,ΔH (A to B) (kcal/mol),ΔG (A to B) (kcal/mol)
N=C(C=O)Cc1ccccc1,NC(C=O)=Cc1ccccc1,-5.9,-5.4
O=C(C=C[N+](=O)[O-])CO,O=CC(O)C=C=[N+]([O-])O,43.8,42.5
O=C(C=C[N+](=O)[O-])CO,O=C(C=C=[N+]([O-])O)CO,36.5,36.2
O=C(C=C[N+](=O)[O-])CO,[O-][N+](O)=C=CC(O)=CO,43.5,42.1
O=C(C=C[N+](=O)[O-])CO,O=[N+]([O-])C=CC(O)=CO,0.3,1.4
C=CCc1ccn[nH]1,C=CCc1cc[nH]n1,0.0,-0.1
CC(=O)N(C(C)=O)C1CCC(C)CC(CO)(C(N)=O)C1,C=C(O)N(C(=C)O)C1CCC(C)CC(CO)(C(N)=O)C1,43.4,43.9
CC(=O)N(C(C)=O)C1CCC(C)CC(CO)(C(N)=O)C1,CC(=O)N(C(C)=O)C1CCC(C)CC(CO)(C(=N)O)C1,15.6,15.6
CC(=O)N(C(C)=O)C1CCC(C)CC(CO)(C(N)=O)C1,C=C(O)N(C(=C)O)C1CCC(C)CC(CO)(C(=N)O)C1,60.6,60.7
CC(=O)N(C(C)=O)C1CCC(C)CC(CO)(C(N)=O)C1,C=C(O)N(C(C)=O)C1CCC(C)CC(CO)(C(N)=O)C1,16.2,15.9
CS(=O)(=O)c1cc(Cc2ccccc2)[nH]n1,CS(=O)(=O)c1cc(Cc2ccccc2)n[nH]1,0.2,0.1
CC(=O)Nc1ccc2nc(CN)[nH]c2c1,CC(=O)Nc1ccc2[nH]c(CN)nc2c1,1.2,1.4
CC(=O)Nc1ccc2nc(CN)[nH]c2c1,CC(O)=Nc1ccc2nc(CN)[nH]c2c1,11.0,11.6
CC(=O)Nc1ccc2nc(CN)[nH]c2c1,CC(O)=Nc1ccc2[nH]c(CN)nc2c1,10.9,11.5
CC(=O)Nc1ccc2nc(CN)[nH]c2c1,C=C(O)Nc1ccc2nc(CN)[nH]c2c1,25.0,25.6